## Acidities of COc1cccc(NCC(C)C)c1, computed (gas phase, 298.15 K, ±0.6 kcal/mol)

ion formed	atom	deprotonation enthalpy (kcal/mol)
COc1cccc([N-]CC(C)C)c1	N	361.6